Bonds broken and formed, calculated (isolated molecules, 298.15 K, bond dissociation enthalpies in kJ/mol, machine-learned potential, ±2 kJ/mol):

C#CCOc1cccc(C(C)C)c1 + ClCl -> Cl + C#CCOc1cc(Cl)cc(C(C)C)c1; broken H-C in C#CCOc1cccc(C(C)C)c1 470.6, Cl-Cl in ClCl 242.0; formed H-Cl in Cl 431.1, C-Cl in C#CCOc1cc(Cl)cc(C(C)C)c1 405.5; ΔH 712.6 - 836.6 = -124.0 kJ/mol

COC(=O)c1cc([N+](=O)[O-])ccn1 + Br -> O=[N+]([O-])c1ccnc(Br)c1 + COC=O; broken C-C in COC(=O)c1cc([N+](=O)[O-])ccn1 419.4, Br-H in Br 364.7; formed C-Br in O=[N+]([O-])c1ccnc(Br)c1 322.7, C-H in COC=O 415.9; ΔH 784.1 - 738.6 = 45.5 kJ/mol